Computed conformers (isolated molecules, atoms numbered as in the SMILES, hydrogens last, from a machine-learned potential, ±0.1 kcal/mol)

C=C/C=C(/CC(C)=O)C(=O)CC#N

| conformer | shape | energy above the lowest (kcal/mol) |
| --- | --- | --- |
| 1 | C1-C2-C3-C4 -176°; C3-C4-C5-C6 -122°; C4-C5-C6-C7 180°; C3-C4-C9-O10 -136°; C4-C9-C11-C12 -121° | 0.00 |
| 2 | C1-C2-C3-C4 -179°; C3-C4-C5-C6 -126°; C4-C5-C6-C7 169°; C3-C4-C9-O10 -125°; C4-C9-C11-C12 11° | 0.41 |
| 3 | C1-C2-C3-C4 38°; C3-C4-C5-C6 -125°; C4-C5-C6-C7 -178°; C3-C4-C9-O10 -131°; C4-C9-C11-C12 -141° | 1.09 |

C=C/C=C(\CC(C)=O)C(=O)CC#N

| conformer | shape | energy above the lowest (kcal/mol) |
| --- | --- | --- |
| 1 | C1-C2-C3-C4 179°; C3-C4-C5-C6 -76°; C4-C5-C6-C7 -62°; C3-C4-C9-O10 -180°; C4-C9-C11-C12 67° | 0.00 |
| 2 | C1-C2-C3-C4 -179°; C3-C4-C5-C6 -110°; C4-C5-C6-C7 -151°; C3-C4-C9-O10 -179°; C4-C9-C11-C12 -178° | 1.02 |
| 3 | C1-C2-C3-C4 -179°; C3-C4-C5-C6 107°; C4-C5-C6-C7 145°; C3-C4-C9-O10 -176°; C4-C9-C11-C12 -67° | 1.09 |

C[C@H]1C[C@H]1N(C)C

| conformer | shape | energy above the lowest (kcal/mol) |
| --- | --- | --- |
| 1 | C3-C4-N5-C6 156° | 0.00 |
| 2 | C3-C4-N5-C6 2° | 6.34 |
| 3 | C3-C4-N5-C6 -74° | 7.69 |

C[C@H]1C[C@@H]1N(C)C

| conformer | shape | energy above the lowest (kcal/mol) |
| --- | --- | --- |
| 1 | C3-C4-N5-C6 -154° | 0.00 |
| 2 | C3-C4-N5-C6 73° | 4.11 |
| 3 | C3-C4-N5-C6 -21° | 4.15 |

C[C@]12CCCC[C@H]1CCC[C@H](N)CC2

| conformer | shape | energy above the lowest (kcal/mol) |
| --- | --- | --- |
| 1 | C10-C11-N12-H34 55° | 0.00 |
| 2 | C10-C11-N12-H34 171° | 0.59 |
| 3 | C10-C11-N12-H34 -65° | 0.92 |
| 4 | C10-C11-N12-H34 -177° | 1.89 |
| 5 | C10-C11-N12-H34 50° | 2.40 |

C[C@]12CCCC[C@H]1CCC[C@@H](N)CC2

| conformer | shape | energy above the lowest (kcal/mol) |
| --- | --- | --- |
| 1 | C10-C11-N12-H34 -53°; C1 on C2 axial; C14 on C2 equatorial; C8 on C7 axial | 0.00 |
| 2 | C10-C11-N12-H34 -178°; C1 on C2 axial; C14 on C2 equatorial; C8 on C7 axial | 0.35 |
| 3 | C10-C11-N12-H34 -180° | 6.02 |
| 4 | C10-C11-N12-H34 -171° | 6.59 |
| 5 | C10-C11-N12-H34 -59° | 6.96 |